Tautomers, calculated (gas phase, 298.15 K, ±0.5 kcal/mol)

tautomer A	tautomer B	ΔH (A to B) (kcal/mol)	ΔG (A to B) (kcal/mol)
COC(O)=CCCCC=C(O)OC	COC(=O)CCCCCC(=O)OC	-53.7	-53.7
COC(=O)CCCCC=C(O)OC	COC(=O)CCCCCC(=O)OC	-24.9	-25.9
COC(O)=CCCCCC(C)C	COC(=O)CCCCCC(C)C	-25.7	-25.6
COC(O)=CCCCCC(F)(F)F	COC(=O)CCCCCC(F)(F)F	-25.3	-25.9
COC(O)=CCCCCCN	COC(=O)CCCCCCN	-26.2	-26.2
COC(O)=CCCCCCO	COC(=O)CCCCCCO	-26.0	-26.1
COC(O)=CCCCCCc1ccccc1	COC(=O)CCCCCCc1ccccc1	-25.3	-25.2
COC(O)=CCCCCCl	COC(=O)CCCCCCl	-25.0	-25.5
COC(O)=CCCCCF	COC(=O)CCCCCF	-25.9	-25.7